## Calculated isomers of C7H8N4O3S2 (gas phase, 298.15 K, from a machine-learned potential, ±0.7 kcal/mol)

isomer	ΔH relative to the lowest isomer listed (kcal/mol)
NC(=O)c1nc(CO[C@]23SCN[C@H]2S3)no1	0.0
CN(c1ccc(S(N)(=O)=O)o1)c1nncs1	0.1